Reaction thermochemistry (calculated, isolated molecules, 298.15 K, from a machine-learned potential, ±0.8 kcal/mol)

reaction	reaction enthalpy (kcal/mol)	ΔG (kcal/mol)
C=CC(OCC=CS(C)=O)c1ccc(OC)cc1 + hydrogen chloride (Cl) -> COc1ccc(C(CCCl)OCC=CS(C)=O)cc1	-14.9	-3.6
C=CC(OCC=CS(C)=O)c1ccc(OC)cc1 + hydrogen ([H][H]) -> C=CC(OCCCS(C)=O)c1ccc(OC)cc1	-29.9	-21.4
C=CC(OCC=CS(C)=O)c1ccc(OC)cc1 + water (O) -> COc1ccc(C(OCC=CS(C)=O)C(C)O)cc1	-14.8	-3.7
C=CC(OCC=CS(C)=O)c1ccc(OC)cc1 + hydrogen ([H][H]) -> CCC(OCC=CS(C)=O)c1ccc(OC)cc1	-32.0	-22.9
C=CC(OCC=CS(C)=O)c1ccc(OC)cc1 + nitric acid (O[N+](=O)[O-]) -> C=CC(OCC=CS(C)=O)c1ccc(OC)c([N+](=O)[O-])c1 + water (O)	-23.9	-22.4
C=CC(OCC=CS(C)=O)c1ccc(OC)cc1 + chlorine (ClCl) -> C=CC(OCC=CS(C)=O)c1ccc(OC)cc1Cl + hydrogen chloride (Cl)	-29.4	-28.3
C=CC(OCC=CS(C)=O)c1ccc(OC)cc1 + hydrogen bromide (Br) -> COc1ccc(C(CCBr)OCC=CS(C)=O)cc1	-19.8	-8.7
C=CC(OCC=CS(C)=O)c1ccc(OC)cc1 + methane (C) -> ethylene (C=C) + COc1ccc(C(C)OCC=CS(C)=O)cc1	3.8	2.7
C=CC(OCC=CS)P(C)C + chlorine (ClCl) -> C=CC(Cl)(OCC=CS)P(C)C + hydrogen chloride (Cl)	-31.2	-30.0
C=CC(OCC=CS)P(C)C + bromine (BrBr) -> CP(C)C(OCC=CS)C(Br)CBr	-26.7	-14.5
C=CC(OCC=CS)P(C)C + hydrogen chloride (Cl) -> C=CC(OCC(Cl)CS)P(C)C	-15.4	-4.0
C=CC(OCC=CS)P(C)C + hydrogen bromide (Br) -> C=CC(OCC(Br)CS)P(C)C	-18.0	-6.4
C=CC(OCC=CS)P(C)C + chlorine (ClCl) -> C=CC(OCC=CS)P(C)CCl + hydrogen chloride (Cl)	-26.8	-26.2
C=CC(OCC=CS)P(C)C + hydrogen chloride (Cl) -> CC(Cl)C(OCC=CS)P(C)C	-15.4	-3.6
C=CC(OCC=CS)P(C)C + hydrogen ([H][H]) -> CCC(OCC=CS)P(C)C	-28.6	-19.9
C=CC(OCC=CS)P(C)C + water (O) -> CP(C)C(CCO)OCC=CS	-7.4	3.8
C=CC(OCC=CS)c1ccccc1 + water (O) -> C=CC(OCCC(O)S)c1ccccc1	-10.8	1.0
C=CC(OCC=CS)c1ccccc1 + hydrogen bromide (Br) -> CC(Br)C(OCC=CS)c1ccccc1	-19.6	-9.4
C=CC(OCC=CS)c1ccccc1 + hydrogen bromide (Br) -> SC=CCOC(CCBr)c1ccccc1	-19.9	-8.7
C=CC(OCC=CS)c1ccccc1 + hydrogen chloride (Cl) -> C=CC(OCCC(S)Cl)c1ccccc1	-13.6	-2.7
C=CC(OCC=CS)c1ccccc1 + chlorine (ClCl) -> C=CC(OC(Cl)C=CS)c1ccccc1 + hydrogen chloride (Cl)	-33.3	-32.8
C=CC(OCC=CS)c1ccccc1 + nitric acid (O[N+](=O)[O-]) -> C=CC(OCC=CS)c1cccc([N+](=O)[O-])c1 + water (O)	-30.7	-29.1
C=CC(OCC=CS)c1ccccc1 + hydrogen ([H][H]) -> C=CC(OCCCS)c1ccccc1	-27.5	-19.6
C=CC(OCC=CS)c1ccccc1 + chlorine (ClCl) -> C=CC(OCC=CS)c1cccc(Cl)c1 + hydrogen chloride (Cl)	-29.3	-28.6
C=CC(OCC=CS)c1cccs1 + hydrogen bromide (Br) -> CC(Br)C(OCC=CS)c1cccs1	-19.2	-8.8
C=CC(OCC=CS)c1cccs1 + water (O) -> C=CC(OCCC(O)S)c1cccs1	-11.4	0.0
C=CC(OCC=CS)c1cccs1 + 1,3-butadiene (C=CC=C) -> SC=CCOC(c1cccs1)C1CC=CCC1	-42.2	-27.6
C=CC(OCC=CS)c1cccs1 + hydrogen chloride (Cl) -> CC(Cl)C(OCC=CS)c1cccs1	-17.3	-7.5
C=CC(OCC=CS)c1cccs1 + bromine (BrBr) -> SC=CCOC(c1cccs1)C(Br)CBr	-27.9	-16.7
C=CC(OCC=CS)c1cccs1 + hydrogen chloride (Cl) -> C=CC(OCC(Cl)CS)c1cccs1	-14.9	-4.2
C=CC(OCC=CS)c1cccs1 + 1,3-butadiene (C=CC=C) -> C=CC(OCC1CC=CCC1S)c1cccs1	-39.3	-24.5
C=CC(OCC=CS)c1cccs1 + hydrogen bromide (Br) -> C=CC(OCC(Br)CS)c1cccs1	-16.4	-5.5